# Electron affinities of radicals (calculated, gas phase, 298.15 K, from a machine-learned potential, ±2 kJ/mol)

radical	anion	electron affinity (kJ/mol)
[NH]Cc1cccc(NCS)c1	[NH-]Cc1cccc(NCS)c1	108.5
O=C(O)[C]1CC(Br)CO1	O=C(O)[C-]1CC(Br)CO1	148.5
[CH2]C(=O)NC1CCCC(OC)C1	[CH2-]C(=O)NC1CCCC(OC)C1	151.5
[CH2]C(=O)NCC(OC)(OC)C(=C)C	C=C(C)C(CNC([CH2-])=O)(OC)OC	161.5
NCc1cccc([N]CS)c1	NCc1cccc([N-]CS)c1	205.5
NCc1cccc(NC[S])c1	NCc1cccc(NC[S-])c1	243.3
C=C(C)C(C[N]C(C)=O)(OC)OC	C=C(C)C(C[N-]C(C)=O)(OC)OC	278.9
[O]B(O)C1COOO1	[O-]B(O)C1COOO1	345.8